Distorted molecules: calculated forces (eV/Å, ±0.009) and positions (Å); atoms in the order of the SMILES, hydrogens last

**Cc1ccc([C@@H]2[C@H]3[C@H](CO)[C@@H]23)cc1**

Energy above the relaxed shape: 1.539 eV

atom Fx Fy Fz x y z
C1 -0.002 0.017 0.023 1.780 -3.479 2.583
C2 0.008 0.026 -0.037 1.084 -2.317 1.931
C3 -0.024 -0.017 0.027 1.421 -1.900 0.645
C4 0.014 0.044 -0.031 0.779 -0.822 0.045
C5 0.302 0.207 -0.164 -0.225 -0.127 0.719
C6 -2.964 -1.659 2.784 -0.934 1.027 0.105
C7 -3.080 -2.657 -1.581 -1.220 0.996 -1.367
C8 -4.026 1.598 -1.229 -1.335 2.466 -1.603
C9 0.389 -0.054 0.076 -1.094 3.030 -2.983
O10 -0.015 0.014 -0.001 -0.036 2.400 -3.684
C11 13.758 2.610 -0.783 -0.394 1.924 -0.779
C12 -0.035 0.035 0.013 -0.563 -0.542 2.006
C13 -0.012 0.003 -0.014 0.081 -1.618 2.602
H14 0.000 -0.006 -0.001 1.067 -4.255 2.860
H15 -0.006 -0.005 -0.008 2.294 -3.165 3.492
H16 0.006 -0.009 -0.008 2.516 -3.918 1.914
H17 0.009 -0.004 -0.008 2.197 -2.425 0.104
H18 -0.006 0.021 0.006 1.067 -0.521 -0.954
H19 -0.349 -0.454 0.202 -1.686 1.481 0.749
H20 0.236 0.092 0.033 -1.090 0.173 -2.047
H21 -0.520 0.046 -0.367 -2.112 2.999 -1.056
H22 0.022 0.022 0.008 -0.809 4.076 -2.897
H23 0.011 -0.029 0.106 -2.022 2.987 -3.560
H24 -0.007 0.002 -0.002 -0.303 1.504 -3.893
H25 -3.702 0.149 0.972 0.867 1.957 -1.043
H26 -0.007 0.003 -0.004 -1.339 -0.014 2.546
H27 -0.001 0.006 -0.011 -0.201 -1.920 3.603

Bond to hydrogen, length, relaxed length, force on H away from its neighbour:
C1–H14 1.090 1.090 0.004
C1–H15 1.090 1.090 -0.011
C1–H16 1.087 1.087 0.013
C3–H17 1.082 1.082 0.012
C4–H18 1.082 1.082 -0.001
C6–H19 1.089 1.089 0.171
C7–H20 1.075 1.075 -0.063
C8–H21 1.090 1.090 0.209
C9–H22 1.088 1.088 0.028
C9–H23 1.094 1.094 -0.064
O10–H24 0.958 0.958 0.001
C11–H25 1.289 1.073 -3.818
C12–H26 1.083 1.083 0.004
C13–H27 1.083 1.083 -0.012

**[O-]/[O+]=C\C1CC1**

Energy above the relaxed shape: 2.243 eV

atom Fx Fy Fz x y z
O1 -0.218 0.667 -0.095 -1.425 -0.005 -1.696
O2 2.803 -1.015 3.565 -1.245 -1.234 -1.265
C3 -3.049 -2.461 -3.738 -0.376 -1.414 -0.143
C4 1.834 1.399 2.035 0.357 -0.412 0.516
C5 -4.573 -0.557 -2.204 0.946 0.860 -0.197
C6 -2.150 -4.606 -12.140 -0.177 1.030 0.919
H7 -0.214 2.227 -0.117 -0.271 -2.554 0.006
H8 -1.195 1.125 -1.661 1.040 -0.902 1.327
H9 2.614 0.581 0.672 1.916 1.019 0.052
H10 0.854 -0.811 3.751 0.628 1.084 -1.383
H11 1.022 0.033 1.908 -1.100 1.244 0.286
H12 2.272 3.419 8.025 0.119 1.379 1.716

Bond to hydrogen, length, relaxed length, force on H away from its neighbour:
C3–H7 1.154 1.083 -2.234
C4–H8 1.168 1.080 -2.324
C5–H9 1.014 1.079 2.757
C5–H10 1.248 1.075 -3.927
C6–H11 1.139 1.077 -1.882
C6–H12 0.919 1.080 8.989